Enthalpies of homolysis, computed (isolated molecules, 298.15 K, some bonds left out, ±0.02 eV):

**C#CCNc1cccc(CN)c1**

bond	radicals formed	enthalpy of homolysis (eV)
C-C	[C]#C + [CH2]Nc1cccc(CN)c1	4.947
C-N	C#C[CH2] + [NH]c1cccc(CN)c1	2.597
C-N	C#CC[NH] + NCc1c[c]ccc1	4.377
C-C	C#CCNc1c[c]ccc1 + [CH2]N	4.130
C-N	C#CCNc1cccc([CH2])c1 + [NH2] (amino radical)	3.196
C-H	[C]#CCNc1cccc(CN)c1 + [H] (hydrogen atom)	5.746
C-H	C#C[CH]Nc1cccc(CN)c1 + [H] (hydrogen atom)	3.457
N-H	C#CC[N]c1cccc(CN)c1 + [H] (hydrogen atom)	3.861
C-H	C#CCNc1[c]ccc(CN)c1 + [H] (hydrogen atom)	4.900
C-H	C#CCNc1c[c]cc(CN)c1 + [H] (hydrogen atom)	4.871
C-H	C#CCNc1cc[c]c(CN)c1 + [H] (hydrogen atom)	4.924
C-H	C#CCNc1cccc([CH]N)c1 + [H] (hydrogen atom)	3.505
N-H	C#CCNc1cccc(C[NH])c1 + [H] (hydrogen atom)	4.350
C-H	C#CCNc1[c]c(CN)ccc1 + [H] (hydrogen atom)	4.867

**CC(C)(C)COC(=O)C(O)S(C)(=O)=O**

bond	radicals formed	enthalpy of homolysis (eV)
C-C	[CH3] (methyl radical) + C[C](C)COC(=O)C(O)S(C)(=O)=O	3.775
C-C	C[C](C)C (tert-butyl radical) + [CH2]OC(=O)C(O)S(C)(=O)=O	3.927
C-O	[CH2]C(C)(C)C + CS(=O)(=O)C(O)C([O])=O	4.224
C-O	CC(C)(C)C[O] + CS(=O)(=O)C(O)[C]=O	4.511
C-C	CC(C)(C)CO[C]=O + CS(=O)(=O)[CH]O	3.712
C-O	CC(C)(C)COC(=O)[CH]S(C)(=O)=O + [OH] (hydroxyl radical)	4.116
C-S	CC(C)(C)COC(=O)[CH]O + C[S](=O)=O	2.372
C-S	CC(C)(C)COC(=O)C(O)[S](=O)=O + [CH3] (methyl radical)	3.089
C-H	[CH2]C(C)(C)COC(=O)C(O)S(C)(=O)=O + [H] (hydrogen atom)	4.444
C-H	CC(C)(C)[CH]OC(=O)C(O)S(C)(=O)=O + [H] (hydrogen atom)	4.331
C-H	CC(C)(C)COC(=O)[C](O)S(C)(=O)=O + [H] (hydrogen atom)	3.903
C-H	[CH2]S(=O)(=O)C(O)C(=O)OCC(C)(C)C + [H] (hydrogen atom)	4.547